Conformers (calculated, gas phase, atoms numbered as in the SMILES, hydrogens last, machine-learned potential, ±0.1 kcal/mol)

C#C[C@H]1S[C@@]1(N)C#C[C@]1(NNC(F)(F)F)CC[C@@H](Cl)N1

conformer	shape	relative energy (kcal/mol)
1	S4-C5-N6-H23 -31°; C8-C9-N10-N11 173°; C9-N10-N11-C12 158°; N10-N11-C12-F13 54°	0.00
2	S4-C5-N6-H23 89°; C8-C9-N10-N11 64°; C9-N10-N11-C12 175°; N10-N11-C12-F13 178°	0.04
3	S4-C5-N6-H23 75°; C8-C9-N10-N11 -60°; C9-N10-N11-C12 -158°; N10-N11-C12-F13 -55°	1.37
4	S4-C5-N6-H23 88°; C8-C9-N10-N11 60°; C9-N10-N11-C12 175°; N10-N11-C12-F13 177°	3.47
5	S4-C5-N6-H23 -167°; C8-C9-N10-N11 67°; C9-N10-N11-C12 -147°; N10-N11-C12-F13 -54°	4.12

C=C(C)N(C(=C)C)C(=O)O

conformer	shape	relative energy (kcal/mol)
1	C1-C2-N4-C5 -57°; C2-N4-C5-C6 129°; C2-N4-C8-O9 180°; N4-C8-O10-H21 179°	0.00
2	C1-C2-N4-C5 -145°; C2-N4-C5-C6 -105°; C2-N4-C8-O9 9°; N4-C8-O10-H21 -180°	0.33
3	C1-C2-N4-C5 42°; C2-N4-C5-C6 -122°; C2-N4-C8-O9 4°; N4-C8-O10-H21 -5°	1.79
4	C1-C2-N4-C5 106°; C2-N4-C5-C6 131°; C2-N4-C8-O9 -3°; N4-C8-O10-H21 2°	3.51

COC(=O)c1nc(OC(=O)O)no1

conformer	shape	relative energy (kcal/mol)
1	C1-O2-C3-O4 0°; O2-C3-C5-N6 -3°; N6-C7-O8-C9 -75°; C7-O8-C9-O10 -6°; O8-C9-O11-H17 179°	0.00
2	C1-O2-C3-O4 0°; O2-C3-C5-N6 -179°; N6-C7-O8-C9 -74°; C7-O8-C9-O10 -6°; O8-C9-O11-H17 179°	0.32
3	C1-O2-C3-O4 0°; O2-C3-C5-N6 -180°; N6-C7-O8-C9 -1°; C7-O8-C9-O10 -179°; O8-C9-O11-H17 0°; hydrogen bond O11-H···N6 1.74 Å	2.47
4	C1-O2-C3-O4 0°; O2-C3-C5-N6 1°; N6-C7-O8-C9 -179°; C7-O8-C9-O10 -180°; O8-C9-O11-H17 0°; hydrogen bond O11-H···N12 1.75 Å	2.83